Relaxed molecules, calculated positions (Å). Atoms in the order of the SMILES, hydrogens last

# C=C[C@@H](C[C@H](C=C)[S@](C)=O)C(C)=O

atom x y z
C1 1.92 -1.80 2.11
C2 0.96 -1.87 1.19
C3 0.08 -0.71 0.80
C4 0.15 -0.49 -0.71
C5 -0.78 0.59 -1.27
C6 -0.68 0.79 -2.75
C7 0.18 0.19 -3.56
S8 -0.64 2.25 -0.49
C9 1.14 2.45 -0.61
O10 -0.96 2.11 0.95
C11 -1.34 -1.04 1.25
C12 -1.71 -0.64 2.65
O13 -2.11 -1.61 0.51
H14 2.12 -0.88 2.64
H15 2.52 -2.67 2.36
H16 0.76 -2.80 0.68
H17 0.40 0.18 1.35
H18 -0.13 -1.42 -1.20
H19 1.18 -0.28 -0.98
H20 -1.81 0.34 -1.01
H21 -1.40 1.49 -3.16
H22 0.17 0.40 -4.62
H23 0.91 -0.52 -3.21
H24 1.45 2.33 -1.64
H25 1.35 3.46 -0.27
H26 1.63 1.73 0.04
H27 -0.93 -0.96 3.35
H28 -1.75 0.45 2.68
H29 -2.66 -1.07 2.93

# O=C(/C=C\c1ccc(C(F)(F)F)cc1)OCCCl

atom x y z
O1 -3.88 -0.70 0.12
C2 -2.75 -0.38 0.41
C3 -2.45 0.70 1.38
C4 -1.28 1.25 1.71
C5 0.07 1.04 1.17
C6 0.34 1.03 -0.20
C7 1.64 0.86 -0.66
C8 2.68 0.68 0.25
C9 4.06 0.43 -0.27
F10 5.00 0.70 0.65
F11 4.23 -0.85 -0.64
F12 4.34 1.18 -1.34
C13 2.43 0.70 1.61
C14 1.13 0.89 2.07
O15 -1.66 -0.99 -0.09
C16 -1.92 -2.07 -0.99
C17 -2.35 -1.60 -2.36
Cl18 -1.06 -0.65 -3.15
H19 -3.34 1.03 1.88
H20 -1.32 1.98 2.52
H21 -0.46 1.17 -0.91
H22 1.84 0.85 -1.72
H23 3.24 0.57 2.31
H24 0.94 0.92 3.13
H25 -0.99 -2.62 -1.04
H26 -2.71 -2.70 -0.58
H27 -3.23 -0.97 -2.30
H28 -2.55 -2.46 -2.99

# NC(=O)COC(=O)Cc1ccc(C(F)(F)F)cc1

atom x y z
N1 -1.34 -1.01 -1.51
C2 -1.81 -0.42 -2.63
O3 -2.22 -1.03 -3.60
C4 -1.82 1.10 -2.65
O5 -1.23 1.67 -1.48
C6 0.08 1.99 -1.56
O7 0.73 1.91 -2.56
C8 0.61 2.37 -0.20
C9 0.74 1.11 0.62
C10 1.79 0.23 0.38
C11 1.88 -0.98 1.06
C12 0.91 -1.31 2.00
C13 0.96 -2.63 2.70
F14 0.56 -2.53 3.98
F15 0.14 -3.52 2.12
F16 2.18 -3.16 2.70
C17 -0.15 -0.44 2.26
C18 -0.23 0.76 1.57
H19 -1.35 -2.01 -1.46
H20 -1.07 -0.47 -0.71
H21 -2.85 1.43 -2.68
H22 -1.29 1.43 -3.54
H23 -0.09 3.06 0.28
H24 1.57 2.85 -0.34
H25 2.54 0.49 -0.36
H26 2.70 -1.65 0.87
H27 -0.90 -0.70 2.99
H28 -1.05 1.44 1.76

# Cc1ccc([C@@H]2CCC=C[C@@H]2C)cc1

atom x y z
C1 -0.65 -0.89 4.69
C2 -0.58 -0.51 3.24
C3 -0.76 -1.46 2.24
C4 -0.67 -1.12 0.89
C5 -0.40 0.19 0.50
C6 -0.26 0.61 -0.94
C7 -1.00 -0.28 -1.94
C8 -1.03 0.38 -3.31
C9 0.33 0.91 -3.69
C10 1.33 1.06 -2.82
C11 1.23 0.74 -1.36
C12 2.07 -0.49 -1.02
C13 -0.23 1.14 1.51
C14 -0.32 0.80 2.85
H15 -1.32 -1.73 4.84
H16 0.33 -1.18 5.06
H17 -1.01 -0.06 5.29
H18 -0.98 -2.49 2.51
H19 -0.82 -1.89 0.14
H20 -0.69 1.61 -1.03
H21 -0.50 -1.25 -2.02
H22 -2.02 -0.47 -1.58
H23 -1.75 1.20 -3.31
H24 -1.37 -0.32 -4.07
H25 0.48 1.18 -4.73
H26 2.29 1.42 -3.18
H27 1.65 1.58 -0.80
H28 3.09 -0.36 -1.37
H29 1.67 -1.39 -1.50
H30 2.10 -0.67 0.06
H31 -0.03 2.17 1.23
H32 -0.19 1.56 3.61